# Electron affinities of radicals, calculated (isolated molecules, 298.15 K, ±2 kJ/mol)

radical: anion; electron affinity (kJ/mol)
[NH]c1ccncc1Cl: [NH-]c1ccncc1Cl; 249
N#C[CH]C=C(CF)C1CC1: N#C[CH-]C=C(CF)C1CC1; 202